Calculated positions (Å) and forces (kcal/mol/Å, ±0.2), distorted molecules. Atoms in the order of the SMILES, hydrogens last

**OCCC[C@@H](O)[C@@H](O)[C@H]1CO1**

Energy above the relaxed shape: 4.8 kcal/mol

atom x y z Fx Fy Fz
O1 1.681 -1.132 -2.303 3.4 -0.4 -1.3
C2 2.438 -1.573 -1.171 -1.4 1.2 -0.7
C3 2.460 -0.571 -0.030 0.1 -0.3 0.3
C4 1.160 -0.404 0.755 -0.9 1.0 0.4
C5 0.004 0.255 0.013 7.7 -9.5 -16.6
O6 -0.576 -0.624 -0.968 -86.4 37.6 97.2
C7 -1.089 0.678 0.979 -4.4 -5.3 -4.8
O8 -0.529 1.629 1.871 1.2 -0.6 -1.0
C9 -2.256 1.288 0.262 -0.5 -0.1 0.5
C10 -3.524 0.587 0.142 0.3 0.2 0.3
O11 -3.351 1.607 1.138 0.0 -0.3 -0.7
H12 2.121 -0.366 -2.678 0.1 -0.6 0.0
H13 1.965 -2.501 -0.856 0.0 -0.2 0.1
H14 3.456 -1.803 -1.488 0.9 -0.2 0.0
H15 3.238 -0.898 0.665 -0.2 0.1 -0.1
H16 2.789 0.400 -0.416 -0.1 -0.1 0.2
H17 1.370 0.206 1.635 0.2 -0.2 0.1
H18 0.813 -1.379 1.110 0.2 0.1 -0.1
H19 0.368 1.163 -0.487 -0.1 0.2 1.3
H20 0.029 -0.838 -1.585 80.1 -22.5 -74.2
H21 -1.438 -0.204 1.529 -0.2 0.4 0.1
H22 -1.255 1.967 2.404 0.2 -0.5 -0.9
H23 -2.018 2.072 -0.448 0.1 0.2 -0.2
H24 -3.603 -0.420 0.529 -0.1 -0.2 0.1
H25 -4.202 0.846 -0.659 0.0 0.1 -0.1

**CS(=O)(=O)C[C@@H](C#N)C=O**

Energy above the relaxed shape: 13.5 kcal/mol

atom x y z Fx Fy Fz
C1 -2.252 -0.341 -0.407 0.4 0.1 -0.5
S2 -1.130 0.986 -0.710 0.0 0.4 0.3
O3 -1.177 1.882 0.410 -0.1 -0.2 -0.2
O4 -1.364 1.466 -2.037 -0.2 -0.1 -0.3
C5 0.495 0.246 -0.717 0.7 0.3 1.3
C6 1.066 0.017 0.676 0.0 0.3 0.2
C7 0.480 -1.139 1.355 127.9 263.8 -144.5
N8 0.065 -2.000 1.824 -127.7 -264.0 144.3
C9 2.589 -0.143 0.642 -1.4 0.1 0.1
O10 3.244 0.094 -0.335 0.3 0.0 0.0
H11 -2.168 -1.067 -1.212 -0.1 0.1 0.1
H12 -3.238 0.118 -0.416 -0.2 0.0 0.1
H13 -2.051 -0.791 0.561 0.1 -0.1 0.3
H14 1.110 0.978 -1.239 0.0 0.1 -0.2
H15 0.469 -0.661 -1.316 -0.2 -0.5 -0.5
H16 0.856 0.900 1.292 0.4 -0.4 -0.4
H17 3.044 -0.472 1.589 0.0 0.0 -0.1

**C[Si](C)(C)Cc1cccc(CO)c1**

Energy above the relaxed shape: 11.8 kcal/mol

atom x y z Fx Fy Fz
C1 -0.629 3.847 0.694 -126.7 -102.2 117.9
Si2 -0.795 2.017 0.140 8.9 18.0 -4.7
C3 -1.954 1.013 1.204 -0.5 4.8 2.9
C4 -1.388 1.999 -1.632 -0.6 -2.4 0.4
C5 0.937 1.271 0.225 0.1 -2.1 0.2
C6 0.984 -0.142 -0.275 0.5 -0.4 0.4
C7 1.215 -0.418 -1.627 -0.2 0.7 0.1
C8 1.209 -1.723 -2.098 -0.1 -0.9 -0.7
C9 0.973 -2.781 -1.225 0.1 0.7 0.5
C10 0.737 -2.530 0.123 -0.1 -0.6 0.0
C11 0.481 -3.661 1.083 0.4 -0.3 -0.2
O12 1.271 -3.578 2.261 -0.5 0.0 -0.1
C13 0.745 -1.213 0.585 0.0 0.1 -0.2
H14 -1.692 4.250 0.737 29.7 -3.2 -8.8
H15 -0.357 3.808 1.798 2.3 6.0 -30.8
H16 -0.031 4.378 0.162 86.8 81.0 -75.7
H17 -1.984 -0.028 0.881 1.1 1.0 -1.0
H18 -1.646 1.032 2.252 -0.4 -0.5 -0.2
H19 -2.968 1.411 1.149 -0.3 -0.3 0.3
H20 -2.390 2.424 -1.707 -0.2 0.1 -0.1
H21 -1.424 0.981 -2.022 -0.3 -0.2 -0.7
H22 -0.729 2.583 -2.276 0.3 0.2 0.2
H23 1.612 1.903 -0.358 -0.6 0.1 0.0
H24 1.275 1.316 1.264 0.0 0.1 -0.2
H25 1.405 0.401 -2.310 0.0 -0.2 0.1
H26 1.398 -1.919 -3.145 0.0 0.2 0.4
H27 0.979 -3.800 -1.589 0.0 -0.3 -0.1
H28 -0.551 -3.640 1.432 -0.1 0.0 -0.1
H29 0.640 -4.616 0.572 -0.2 0.5 0.3
H30 2.186 -3.485 1.990 0.4 -0.1 -0.1
H31 0.572 -1.028 1.639 0.1 0.0 -0.1

**CS[C@H]1CC[C@H](c2ccc(N)cc2)CC1**

Energy above the relaxed shape: 6.9 kcal/mol

atom x y z Fx Fy Fz
C1 0.759 4.755 -2.324 0.0 -0.9 1.4
S2 -0.025 3.336 -3.108 -0.8 -2.2 -1.3
C3 0.285 2.061 -1.860 -6.4 11.8 19.2
C4 -0.486 2.290 -0.566 1.2 9.1 5.1
C5 -0.230 1.162 0.431 -0.5 0.1 -0.7
C6 -0.599 -0.201 -0.161 2.0 -7.1 7.8
C7 -0.379 -1.325 0.821 -1.2 1.0 0.6
C8 0.892 -1.625 1.313 0.1 -0.3 -0.1
C9 1.093 -2.659 2.217 -0.3 -0.2 0.3
C10 0.019 -3.432 2.661 -0.5 -0.1 -0.1
N11 0.210 -4.434 3.620 0.0 0.4 -0.2
C12 -1.255 -3.139 2.178 0.7 -0.8 0.6
C13 -1.442 -2.103 1.272 -0.2 0.4 -0.3
C14 0.159 -0.421 -1.472 -7.8 -5.0 21.7
C15 -0.140 0.727 -2.375 65.3 -17.0 -96.4
H16 0.693 5.580 -3.028 -0.1 -0.1 -0.4
H17 1.808 4.549 -2.119 0.0 0.0 0.0
H18 0.251 5.039 -1.404 0.1 0.0 -0.3
H19 1.360 2.070 -1.647 -1.1 -2.4 -1.1
H20 -1.553 2.337 -0.806 0.6 0.2 -0.2
H21 -0.215 3.249 -0.121 -0.7 0.1 1.5
H22 -0.800 1.331 1.346 0.2 -0.1 -0.3
H23 0.826 1.156 0.713 0.7 -0.2 0.3
H24 -1.668 -0.177 -0.399 -0.2 -0.2 -0.3
H25 1.748 -1.047 0.988 0.1 0.3 0.0
H26 2.089 -2.867 2.588 0.3 0.0 0.0
H27 1.135 -4.829 3.618 0.0 -0.1 0.0
H28 -0.489 -5.158 3.596 0.0 -0.1 0.0
H29 -2.103 -3.723 2.514 0.0 -0.1 0.1
H30 -2.441 -1.895 0.908 0.1 0.0 0.1
H31 1.229 -0.492 -1.258 -0.1 2.2 -1.6
H32 -0.137 -1.376 -1.911 -0.7 1.9 -1.8
H33 -1.140 0.731 -2.750 -22.1 1.9 4.0
H34 0.490 0.547 -3.380 -28.5 7.6 42.6

**C=C[C@@H](N/C=C/CCl)c1ccc(C#N)cc1**

Energy above the relaxed shape: 7.9 kcal/mol

atom x y z Fx Fy Fz
C1 -1.232 -2.184 -1.346 13.2 50.5 21.5
C2 -0.621 -0.972 -1.520 -25.2 -41.5 26.7
C3 -0.311 0.015 -0.401 -4.5 -2.9 -18.4
N4 -0.854 -0.379 0.870 -15.3 -4.0 -10.2
C5 -2.162 -0.080 1.169 -28.0 1.5 37.7
C6 -3.171 0.289 0.333 30.8 -12.5 13.9
C7 -4.525 0.559 0.837 17.6 22.4 13.4
Cl8 -4.888 2.359 0.747 -1.6 -7.3 -1.2
C9 1.188 0.180 -0.274 12.7 19.5 -1.0
C10 2.048 -0.930 -0.205 -16.7 0.4 10.5
C11 3.419 -0.761 0.004 -41.7 10.7 -8.4
C12 3.905 0.531 0.074 27.8 9.9 0.3
C13 5.334 0.698 0.218 37.2 13.5 5.1
N14 6.490 0.886 0.329 -43.3 -9.0 -4.1
C15 3.090 1.670 -0.035 -10.7 -37.7 0.6
C16 1.732 1.489 -0.194 -12.3 -15.0 -5.7
H17 -1.583 -2.451 -0.338 5.4 -1.0 -14.9
H18 -1.453 -2.809 -2.180 -0.7 -8.6 -8.0
H19 -0.328 -0.670 -2.492 6.9 7.1 -18.8
H20 -0.804 0.979 -0.678 13.6 -7.7 0.4
H21 -0.222 -0.350 1.631 8.8 0.7 12.2
H22 -2.388 -0.191 2.281 6.1 4.1 -36.8
H23 -2.967 0.370 -0.721 -4.0 1.6 -5.2
H24 -5.274 0.085 0.268 -20.7 -8.8 -14.0
H25 -4.636 0.319 1.888 0.8 -3.0 1.2
H26 1.598 -1.931 -0.225 7.5 10.3 -3.6
H27 4.021 -1.624 0.077 19.1 -12.4 2.6
H28 3.496 2.633 0.012 14.9 26.1 1.3
H29 1.081 2.357 -0.303 2.3 -6.7 2.9

**O=C(O)/C=C/[C@@H]1C[C@H]1S**

Energy above the relaxed shape: 142.1 kcal/mol

atom x y z Fx Fy Fz
O1 -2.031 -1.966 -1.927 8.8 -54.1 -60.6
C2 -2.388 -0.978 -1.417 -48.9 37.2 97.0
O3 -3.696 -0.602 -1.133 -24.7 -55.0 -95.4
C4 -1.607 -0.200 -0.515 148.6 142.7 7.3
C5 -0.116 -0.265 -0.577 -176.3 165.3 130.3
C6 0.695 0.721 0.436 -23.8 -172.7 -103.9
C7 2.011 0.744 -0.076 -13.4 -199.4 -127.4
C8 1.876 -0.179 1.007 7.9 314.5 90.1
S9 2.513 0.534 2.744 -52.2 -30.0 -33.8
H10 -4.187 -1.179 -1.852 15.6 36.4 51.8
H11 -1.926 1.024 -0.171 7.5 -95.9 -21.2
H12 0.245 -1.126 -0.778 71.6 -128.6 -46.2
H13 0.209 1.449 0.913 -35.5 61.6 40.6
H14 2.453 0.276 -1.032 -37.8 21.6 23.2
H15 2.455 1.491 0.119 146.3 225.4 60.2
H16 1.767 -1.060 1.033 -27.3 -275.8 -3.4
H17 1.246 0.310 3.310 33.7 7.0 -8.4